Calculated conformers (isolated molecules, atoms numbered as in the SMILES, hydrogens last, machine-learned potential, ±0.4 kJ/mol):

**c1ccc(NC[C@H]2CCCC[C@H]2OC[C@H]2CCCCS2)cc1**

{"conformer": "1", "shape": "C3-C4-N5-C6 -157°; C4-N5-C6-C7 154°; N5-C6-C7-C8 78°; C11-C12-O13-C14 -170°; C12-O13-C14-C15 -101°; C6 on C7 axial; O13 on C12 equatorial; C14 on C15 equatorial", "relative_energy_kj_per_mol": 0.0}
{"conformer": "2", "shape": "C3-C4-N5-C6 28°; C4-N5-C6-C7 -116°; N5-C6-C7-C8 61°; C11-C12-O13-C14 -83°; C12-O13-C14-C15 -175°; C6 on C7 equatorial; O13 on C12 axial; C14 on C15 axial", "relative_energy_kj_per_mol": 1.1}
{"conformer": "3", "shape": "C3-C4-N5-C6 157°; C4-N5-C6-C7 -62°; N5-C6-C7-C8 178°; C11-C12-O13-C14 -74°; C12-O13-C14-C15 -106°", "relative_energy_kj_per_mol": 9.0}
{"conformer": "4", "shape": "C3-C4-N5-C6 -12°; C4-N5-C6-C7 178°; N5-C6-C7-C8 -51°; C11-C12-O13-C14 -139°; C12-O13-C14-C15 163°; hydrogen bond N5-H···O13 2.25 Å", "relative_energy_kj_per_mol": 24.3}

**c1ccc(NC[C@H]2CCCC[C@H]2OC[C@@H]2CCCCS2)cc1**

{"conformer": "1", "shape": "C3-C4-N5-C6 173°; C4-N5-C6-C7 -177°; N5-C6-C7-C8 -50°; C11-C12-O13-C14 -73°; C12-O13-C14-C15 -130°; hydrogen bond N5-H···O13 2.14 Å", "relative_energy_kj_per_mol": 0.0}
{"conformer": "2", "shape": "C3-C4-N5-C6 156°; C4-N5-C6-C7 -59°; N5-C6-C7-C8 -166°; C11-C12-O13-C14 -60°; C12-O13-C14-C15 -159°", "relative_energy_kj_per_mol": 9.2}
{"conformer": "3", "shape": "C3-C4-N5-C6 -24°; C4-N5-C6-C7 -61°; N5-C6-C7-C8 179°; C11-C12-O13-C14 -79°; C12-O13-C14-C15 179°", "relative_energy_kj_per_mol": 10.1}
{"conformer": "4", "shape": "C3-C4-N5-C6 -9°; C4-N5-C6-C7 88°; N5-C6-C7-C8 60°; C11-C12-O13-C14 -160°; C12-O13-C14-C15 -176°", "relative_energy_kj_per_mol": 11.7}
{"conformer": "5", "shape": "C3-C4-N5-C6 163°; C4-N5-C6-C7 -172°; N5-C6-C7-C8 71°; C11-C12-O13-C14 -76°; C12-O13-C14-C15 180°", "relative_energy_kj_per_mol": 13.0}

**CO[C@H]1CC[C@](C[C@H]2C[C@@H]3CCCCC[C@@H]3N2)(P(C)C)SC1**

{"conformer": "1", "shape": "C1-O2-C3-C4 166°; C5-C6-C7-C8 156°; C6-C7-C8-C9 140°; C5-C6-P18-C19 -71°; O2 on C3 equatorial; C7 on C6 axial; P18 on C6 equatorial", "relative_energy_kj_per_mol": 0.0}
{"conformer": "2", "shape": "C1-O2-C3-C4 80°; C5-C6-C7-C8 -172°; C6-C7-C8-C9 178°; C5-C6-P18-C19 86°", "relative_energy_kj_per_mol": 2.6}
{"conformer": "3", "shape": "C1-O2-C3-C4 62°; C5-C6-C7-C8 52°; C6-C7-C8-C9 163°; C5-C6-P18-C19 -179°", "relative_energy_kj_per_mol": 3.4}
{"conformer": "4", "shape": "C1-O2-C3-C4 73°; C5-C6-C7-C8 62°; C6-C7-C8-C9 158°; C5-C6-P18-C19 55°; O2 on C3 equatorial; C7 on C6 axial; P18 on C6 equatorial", "relative_energy_kj_per_mol": 7.5}
{"conformer": "5", "shape": "C1-O2-C3-C4 62°; C5-C6-C7-C8 53°; C6-C7-C8-C9 161°; C5-C6-P18-C19 -59°", "relative_energy_kj_per_mol": 7.8}